Heats of reaction, calculated (gas phase, 298.15 K, from a machine-learned potential, ±0.7 kcal/mol):

reaction: heat of reaction (kcal/mol)
- O=CC=CC=CCC(=O)O + C (methane) -> C=CCC(=O)O + CC=CC=O: 8.5
- CN(CC#N)C(=O)CC(=O)O + CN (methylamine) -> CNC(=O)CC(=O)N(C)CC#N + O (water): -9.4